## Bonds broken and formed (computed, isolated molecules, 298.15 K, bond dissociation enthalpies in kcal/mol, machine-learned potential, ±0.5 kcal/mol)

CC(C)(C)S + C → CSC(C)(C)C + [H][H]; broken S-H in CC(C)(C)S 88.0, C-H in C 104.7; formed S-C in CSC(C)(C)C 73.7, H-H in [H][H] 104.1; ΔH 192.7 - 177.8 = 14.9 kcal/mol

CC(C)(C=O)CBr + F → CC(C)(F)C=O + CBr; broken C-C in CC(C)(C=O)CBr 75.7, F-H in F 136.3; formed C-F in CC(C)(F)C=O 102.2, C-H in CBr 100.6; ΔH 212.0 - 202.8 = 9.2 kcal/mol

CC(C)(C=O)CC(=O)O + Br → CC(C)(Br)CC(=O)O + C=O; broken C-C in CC(C)(C=O)CC(=O)O 80.6, Br-H in Br 87.2; formed C-Br in CC(C)(Br)CC(=O)O 69.4, C-H in C=O 88.1; ΔH 167.8 - 157.5 = 10.3 kcal/mol

CC(C)(C=O)CCN + O → NCCO + CC(C)C=O; broken C-C in CC(C)(C=O)CCN 75.8, O-H in O 118.6; formed C-O in NCCO 96.7, C-H in CC(C)C=O 85.7; ΔH 194.4 - 182.4 = 12.0 kcal/mol

CC(C)(C=O)CCO + BrBr → CC(C)(Br)CCO + O=CBr; broken C-C in CC(C)(C=O)CCO 82.1, Br-Br in BrBr 46.0; formed C-Br in CC(C)(Br)CCO 70.7, C-Br in O=CBr 67.7; ΔH 128.1 - 138.4 = -10.3 kcal/mol

CC(C)(C=O)CCl + Cl → CC(C)(Cl)C=O + CCl; broken C-C in CC(C)(C=O)CCl 74.6, Cl-H in Cl 103.0; formed C-Cl in CC(C)(Cl)C=O 71.9, C-H in CCl 99.1; ΔH 177.6 - 171.0 = 6.6 kcal/mol